## Calculated conformers (isolated molecules, atoms numbered as in the SMILES, hydrogens last, machine-learned potential, ±0.1 kcal/mol)

### CC(C)[C@@H](C)O[N+](=O)[O-]

conformer: shape, relative energy (kcal/mol)
1: C1-C2-C4-C5 58°; C2-C4-O6-N7 158°; C4-O6-N7-O8 -4°, 0.00
2: C1-C2-C4-C5 -59°; C2-C4-O6-N7 157°; C4-O6-N7-O8 177°, 0.27
3: C1-C2-C4-C5 -57°; C2-C4-O6-N7 100°; C4-O6-N7-O8 7°, 1.14
4: C1-C2-C4-C5 62°; C2-C4-O6-N7 -67°; C4-O6-N7-O8 179°, 2.56
5: C1-C2-C4-C5 -61°; C2-C4-O6-N7 -83°; C4-O6-N7-O8 -1°, 5.57

### COC(=O)/C=C/C=C\Br

1: C1-O2-C3-O4 0°; O2-C3-C5-C6 180°; C5-C6-C7-C8 180°, 0.00
2: C1-O2-C3-O4 0°; O2-C3-C5-C6 0°; C5-C6-C7-C8 180°, 0.40
3: C1-O2-C3-O4 0°; O2-C3-C5-C6 -178°; C5-C6-C7-C8 19°, 3.55
4: C1-O2-C3-O4 -1°; O2-C3-C5-C6 -4°; C5-C6-C7-C8 -29°, 4.48

### COC(=O)/C=C\C=C/Br

1: C1-O2-C3-O4 0°; O2-C3-C5-C6 -180°; C5-C6-C7-C8 -179°, 0.00
2: C1-O2-C3-O4 0°; O2-C3-C5-C6 1°; C5-C6-C7-C8 178°, 1.90
3: C1-O2-C3-O4 -2°; O2-C3-C5-C6 -161°; C5-C6-C7-C8 60°, 6.64
4: C1-O2-C3-O4 4°; O2-C3-C5-C6 30°; C5-C6-C7-C8 55°, 6.73

### COC(=O)/C=C\C=C\Br

1: C1-O2-C3-O4 0°; O2-C3-C5-C6 180°; C5-C6-C7-C8 -180°, 0.00
2: C1-O2-C3-O4 0°; O2-C3-C5-C6 1°; C5-C6-C7-C8 179°, 1.57
3: C1-O2-C3-O4 0°; O2-C3-C5-C6 -170°; C5-C6-C7-C8 -12°, 4.61
4: C1-O2-C3-O4 2°; O2-C3-C5-C6 30°; C5-C6-C7-C8 46°, 6.85

### CC(=O)CNC(=O)CC(C)C

1: C1-C2-C4-N5 177°; C2-C4-N5-C6 179°; C4-N5-C6-O7 0°; N5-C6-C8-C9 128°; C6-C8-C9-C10 174°, 0.00
2: C1-C2-C4-N5 -177°; C2-C4-N5-C6 -179°; C4-N5-C6-O7 -2°; N5-C6-C8-C9 133°; C6-C8-C9-C10 -65°, 0.01
3: C1-C2-C4-N5 -177°; C2-C4-N5-C6 -163°; C4-N5-C6-O7 -7°; N5-C6-C8-C9 -106°; C6-C8-C9-C10 -69°, 1.23
4: C1-C2-C4-N5 180°; C2-C4-N5-C6 179°; C4-N5-C6-O7 0°; N5-C6-C8-C9 -179°; C6-C8-C9-C10 -63°, 2.02

### C[C@@H]1CCS[C@@H]1[C@H](O)c1ncns1

1: S5-C6-C7-O8 -176°; C6-C7-O8-H24 -104°; C6-C7-C9-N10 102°; hydrogen bond O8-H···N10 2.08 Å, 0.00
2: S5-C6-C7-O8 -67°; C6-C7-O8-H24 60°; C6-C7-C9-N10 -44°, 0.20
3: S5-C6-C7-O8 175°; C6-C7-O8-H24 -129°; C6-C7-C9-N10 126°; hydrogen bond O8-H···N10 1.95 Å, 0.93
4: S5-C6-C7-O8 63°; C6-C7-O8-H24 179°; C6-C7-C9-N10 -115°, 1.40